Calculated bond lengths and angles (gas phase, atoms numbered as in the SMILES, hydrogens last):

NS(=O)(=O)[C@H]1CSC[C@H]2CCO[C@H]21

bond	length (Å)
N1-S2	1.631
S2=O3	1.426
S2=O4	1.428
S2-C5	1.798
C5-C6	1.519
C6-S7	1.804
S7-C8	1.803
C8-C9	1.524
C9-C10	1.532
C10-C11	1.537
C11-O12	1.436
O12-C13	1.429
C13-C5	1.520
C13-C9	1.528

angle	value (degrees)
N1-S2-O3	107.5
N1-S2-O4	106.2
N1-S2-C5	107.5
O3-S2-O4	121.7
O3-S2-C5	106.1
O4-S2-C5	107.0
S2-C5-C6	111.8
S2-C5-C13	110.9
C6-C5-C13	114.6
C5-C6-S7	110.5
C6-S7-C8	96.3
S7-C8-C9	113.5
C8-C9-C10	110.4
C8-C9-C13	113.0

NS(=O)(=O)[C@H]1CSC[C@H]2CCO[C@@H]21

bond	length (Å)
N1-S2	1.629
S2=O3	1.428
S2=O4	1.427
S2-C5	1.797
C5-C6	1.531
C6-S7	1.808
S7-C8	1.812
C8-C9	1.513
C9-C10	1.526
C10-C11	1.537
C11-O12	1.441
O12-C13	1.421
C13-C5	1.513
C13-C9	1.518

angle	value (degrees)
N1-S2-O3	106.6
N1-S2-O4	107.6
N1-S2-C5	106.6
O3-S2-O4	121.5
O3-S2-C5	107.4
O4-S2-C5	106.4
S2-C5-C6	107.9
S2-C5-C13	111.4
C6-C5-C13	108.9
C5-C6-S7	113.0
C6-S7-C8	99.1
S7-C8-C9	109.9
C8-C9-C10	118.0
C8-C9-C13	111.9

NS(=O)(=O)[C@H]1CSC[C@@H]2CCO[C@H]21

bond	length (Å)
N1-S2	1.628
S2=O3	1.428
S2=O4	1.429
S2-C5	1.794
C5-C6	1.538
C6-S7	1.810
S7-C8	1.832
C8-C9	1.518
C9-C10	1.524
C10-C11	1.520
C11-O12	1.440
O12-C13	1.428
C13-C5	1.535
C13-C9	1.522

angle	value (degrees)
N1-S2-O3	106.5
N1-S2-O4	107.7
N1-S2-C5	107.0
O3-S2-O4	121.0
O3-S2-C5	106.8
O4-S2-C5	107.1
S2-C5-C6	107.4
S2-C5-C13	112.9
C6-C5-C13	110.4
C5-C6-S7	112.6
C6-S7-C8	99.6
S7-C8-C9	111.0
C8-C9-C10	117.3
C8-C9-C13	110.9